**Computed bond dissociation enthalpy by substituent (isolated molecules, 298.15 K, from a machine-learned potential, ±0.03 eV)**

{"substituent": "acetamido", "molecule": "CC(=O)Nc1cc2cccc(C(C)(C)C)c2[nH]1", "product": "CC(=O)Nc1cc2[c]ccc(C(C)(C)C)c2[nH]1 + [H]", "bond_dissociation_enthalpy_ev": 4.910}
{"substituent": "dimethylamino", "molecule": "CN(C)c1cc2cccc(C(C)(C)C)c2[nH]1", "product": "CN(C)c1cc2[c]ccc(C(C)(C)C)c2[nH]1 + [H]", "bond_dissociation_enthalpy_ev": 4.908}
{"substituent": "H", "molecule": "CC(C)(C)c1cccc2cc[nH]c12", "product": "CC(C)(C)c1cc[c]c2cc[nH]c12 + [H]", "bond_dissociation_enthalpy_ev": 4.912}
{"substituent": "bromo", "molecule": "CC(C)(C)c1cccc2cc(Br)[nH]c12", "product": "CC(C)(C)c1cc[c]c2cc(Br)[nH]c12 + [H]", "bond_dissociation_enthalpy_ev": 4.925}
{"substituent": "ethyl", "molecule": "CCc1cc2cccc(C(C)(C)C)c2[nH]1", "product": "CCc1cc2[c]ccc(C(C)(C)C)c2[nH]1 + [H]", "bond_dissociation_enthalpy_ev": 4.908}
{"substituent": "amino", "molecule": "CC(C)(C)c1cccc2cc(N)[nH]c12", "product": "CC(C)(C)c1cc[c]c2cc(N)[nH]c12 + [H]", "bond_dissociation_enthalpy_ev": 4.910}
{"substituent": "chloro", "molecule": "CC(C)(C)c1cccc2cc(Cl)[nH]c12", "product": "CC(C)(C)c1cc[c]c2cc(Cl)[nH]c12 + [H]", "bond_dissociation_enthalpy_ev": 4.925}
{"substituent": "fluoro", "molecule": "CC(C)(C)c1cccc2cc(F)[nH]c12", "product": "CC(C)(C)c1cc[c]c2cc(F)[nH]c12 + [H]", "bond_dissociation_enthalpy_ev": 4.923}

{"substituent": "isopropyl", "molecule": "CC(C)c1cccc(C(=O)NCN)c1", "product": "CC(C)c1c[c]cc(C(=O)NCN)c1 + [H]", "bond_dissociation_enthalpy_ev": 4.885}
{"substituent": "acetoxy", "molecule": "CC(=O)Oc1cccc(C(=O)NCN)c1", "product": "CC(=O)Oc1c[c]cc(C(=O)NCN)c1 + [H]", "bond_dissociation_enthalpy_ev": 4.904}
{"substituent": "bromo", "molecule": "NCNC(=O)c1cccc(Br)c1", "product": "NCNC(=O)c1c[c]cc(Br)c1 + [H]", "bond_dissociation_enthalpy_ev": 4.897}
{"substituent": "cyano", "molecule": "N#Cc1cccc(C(=O)NCN)c1", "product": "N#Cc1c[c]cc(C(=O)NCN)c1 + [H]", "bond_dissociation_enthalpy_ev": 4.923}
{"substituent": "tert-butyl", "molecule": "CC(C)(C)c1cccc(C(=O)NCN)c1", "product": "CC(C)(C)c1c[c]cc(C(=O)NCN)c1 + [H]", "bond_dissociation_enthalpy_ev": 4.881}
{"substituent": "H", "molecule": "NCNC(=O)c1ccccc1", "product": "NCNC(=O)c1c[c]ccc1 + [H]", "bond_dissociation_enthalpy_ev": 4.894}
{"substituent": "formyl", "molecule": "NCNC(=O)c1cccc(C=O)c1", "product": "NCNC(=O)c1c[c]cc(C=O)c1 + [H]", "bond_dissociation_enthalpy_ev": 4.908}
{"substituent": "nitro", "molecule": "NCNC(=O)c1cccc([N+](=O)[O-])c1", "product": "NCNC(=O)c1c[c]cc([N+](=O)[O-])c1 + [H]", "bond_dissociation_enthalpy_ev": 4.928}

{"substituent": "aminomethyl", "molecule": "CC(C)C(C)CCN", "product": "C[CH]C(C)C + [CH2]CN", "bond_dissociation_enthalpy_ev": 3.736}
{"substituent": "hydroxymethyl", "molecule": "CC(C)C(C)CCO", "product": "C[CH]C(C)C + [CH2]CO", "bond_dissociation_enthalpy_ev": 3.739}
{"substituent": "chloro", "molecule": "CC(C)C(C)CCl", "product": "C[CH]C(C)C + [CH2]Cl", "bond_dissociation_enthalpy_ev": 3.763}
{"substituent": "acetamido", "molecule": "CC(=O)NCC(C)C(C)C", "product": "[CH2]NC(C)=O + C[CH]C(C)C", "bond_dissociation_enthalpy_ev": 3.535}
{"substituent": "methoxycarbonyl", "molecule": "COC(=O)CC(C)C(C)C", "product": "[CH2]C(=O)OC + C[CH]C(C)C", "bond_dissociation_enthalpy_ev": 3.626}
{"substituent": "isopropyl", "molecule": "CC(C)CC(C)C(C)C", "product": "[CH2]C(C)C + C[CH]C(C)C", "bond_dissociation_enthalpy_ev": 3.732}
{"substituent": "tert-butyl", "molecule": "CC(C)C(C)CC(C)(C)C", "product": "C[CH]C(C)C + [CH2]C(C)(C)C", "bond_dissociation_enthalpy_ev": 3.670}
{"substituent": "fluoro", "molecule": "CC(C)C(C)CF", "product": "C[CH]C(C)C + [CH2]F", "bond_dissociation_enthalpy_ev": 3.882}